Computed bond strengths (isolated molecules, 298.15 K, from a machine-learned potential, ±0.6 kcal/mol):

O=C(O)N1CCC(Cl)CC1=O:

bond,radicals formed,bond dissociation enthalpy (kcal/mol)
C-O,O=[C]N1CCC(Cl)CC1=O + [OH],113.2
O-H,[O]C(=O)N1CCC(Cl)CC1=O + [H],112.9
C-N,O=[C]O + O=C1CC(Cl)CC[N]1,104.6
C-H,O=C(O)N1C[CH]C(Cl)CC1=O + [H],99.0
C-H,O=C(O)N1CC[C](Cl)CC1=O + [H],96.5
C-H,O=C(O)N1[CH]CC(Cl)CC1=O + [H],94.8
C-H,O=C(O)N1CCC(Cl)[CH]C1=O + [H],93.4
C-Cl,O=C(O)N1CC[CH]CC1=O + [Cl],82.8

CSc1cc(CSc2cccc3ccccc23)cc2ccccc12:

bond,radicals formed,bond dissociation enthalpy (kcal/mol)
C-H,CSc1cc(CSc2cccc3ccccc23)[c]c2ccccc12 + [H],114.2
C-H,CSc1cc(CSc2cccc3ccccc23)cc2[c]cccc12 + [H],113.2
C-H,CSc1cc(CSc2cccc3[c]cccc23)cc2ccccc12 + [H],113.1
C-H,CSc1cc(CSc2cccc3c[c]ccc23)cc2ccccc12 + [H],113.0
C-H,CSc1cc(CSc2cc[c]c3ccccc23)cc2ccccc12 + [H],113.0
C-H,CSc1cc(CSc2[c]ccc3ccccc23)cc2ccccc12 + [H],113.0
C-H,CSc1cc(CSc2cccc3ccccc23)cc2c[c]ccc12 + [H],112.8
C-H,CSc1cc(CSc2cccc3cc[c]cc23)cc2ccccc12 + [H],112.8
C-H,CSc1cc(CSc2cccc3ccccc23)cc2cc[c]cc12 + [H],112.7
C-H,CSc1cc(CSc2c[c]cc3ccccc23)cc2ccccc12 + [H],112.7
C-H,CSc1cc(CSc2cccc3ccc[c]c23)cc2ccccc12 + [H],112.6
C-H,CSc1cc(CSc2cccc3ccccc23)cc2ccc[c]c12 + [H],112.2
C-H,CSc1[c]c(CSc2cccc3ccccc23)cc2ccccc12 + [H],112.0
C-C,CSc1c[c]cc2ccccc12 + [CH2]Sc1cccc2ccccc12,101.4
C-H,[CH2]Sc1cc(CSc2cccc3ccccc23)cc2ccccc12 + [H],94.2
C-S,CSc1cc(C[S])cc2ccccc12 + [c]1cccc2ccccc12,91.7
C-S,C[S] + [c]1cc(CSc2cccc3ccccc23)cc2ccccc12,87.6
C-H,CSc1cc([CH]Sc2cccc3ccccc23)cc2ccccc12 + [H],86.9
C-S,[CH3] + [S]c1cc(CSc2cccc3ccccc23)cc2ccccc12,65.7
C-S,[CH2]c1cc(SC)c2ccccc2c1 + [S]c1cccc2ccccc12,56.6

CC(C)C(CO)OP(=O)(O)O:

bond,radicals formed,bond dissociation enthalpy (kcal/mol)
O-P,CC(C)C(CO)O[P](=O)O + [OH],126.1
O-H,CC(C)C(CO)OP([O])(=O)O + [H],117.8
O-P,CC(C)C([O])CO + O=[P](O)O,117.1
O-H,CC(C)C(C[O])OP(=O)(O)O + [H],108.7
C-H,[CH2]C(C)C(CO)OP(=O)(O)O + [H],102.0
C-O,CC(C)[CH]CO + [O]P(=O)(O)O,99.8
C-O,[CH2]C(OP(=O)(O)O)C(C)C + [OH],99.2
C-H,CC(C)[C](CO)OP(=O)(O)O + [H],98.9
C-H,C[C](C)C(CO)OP(=O)(O)O + [H],97.3
C-H,CC(C)C([CH]O)OP(=O)(O)O + [H],93.4
C-C,CC(C)[CH]OP(=O)(O)O + [CH2]O,91.2
C-C,C[CH]C + O=P(O)(O)O[CH]CO,89.5
C-C,[CH3] + C[CH]C(CO)OP(=O)(O)O,88.8

NCc1ccc2ccc(C(N)=O)cc2n1:

bond,radicals formed,bond dissociation enthalpy (kcal/mol)
C-H,NCc1ccc2[c]cc(C(N)=O)cc2n1 + [H],112.9
C-H,NCc1[c]cc2ccc(C(N)=O)cc2n1 + [H],112.9
C-H,NCc1ccc2ccc(C(N)=O)[c]c2n1 + [H],112.8
C-H,NCc1c[c]c2ccc(C(N)=O)cc2n1 + [H],112.4
C-H,NCc1ccc2c[c]c(C(N)=O)cc2n1 + [H],112.2
N-H,[NH]C(=O)c1ccc2ccc(CN)nc2c1 + [H],110.8
C-C,NCc1ccc2cc[c]cc2n1 + N[C]=O,100.8
N-H,[NH]Cc1ccc2ccc(C(N)=O)cc2n1 + [H],99.9
C-N,NCc1ccc2ccc([C]=O)cc2n1 + [NH2],98.4
C-C,[CH2]N + NC(=O)c1ccc2cc[c]nc2c1,91.8
C-H,N[CH]c1ccc2ccc(C(N)=O)cc2n1 + [H],74.9
C-N,[NH2] + [CH2]c1ccc2ccc(C(N)=O)cc2n1,74.7